## Computed conformers (gas phase, atoms numbered as in the SMILES, hydrogens last, machine-learned potential, ±0.1 kcal/mol)

### NC(=O)[C@H]1OCOO1

| conformer | shape | energy above the lowest (kcal/mol) |
| --- | --- | --- |
| 1 | H9-N1-C2-O3 3°; N1-C2-C4-O5 -79°; hydrogen bond N1-H···O7 2.21 Å | 0.00 |
| 2 | H9-N1-C2-O3 -176°; N1-C2-C4-O5 -3° | 0.09 |
| 3 | H9-N1-C2-O3 -3°; N1-C2-C4-O5 -13° | 0.29 |

13
NC(=O)[C@H]1OCOO1 conformer 1, 0.00 kcal/mol
N -0.4187 0.3244 1.8051
C -1.0766 0.7869 0.7223
O -1.8993 1.6796 0.7390
C -0.7137 0.1229 -0.6097
O 0.5084 0.6474 -1.0899
C 1.3977 -0.4433 -1.1129
O 0.8876 -1.3520 -0.1674
O -0.5232 -1.2794 -0.5317
H -0.6484 0.7091 2.7024
H 0.2121 -0.4519 1.7291
H -1.5265 0.2898 -1.3141
H 2.3809 -0.1323 -0.7700
H 1.4197 -0.9011 -2.1021

13
NC(=O)[C@H]1OCOO1 conformer 2, 0.09 kcal/mol
N 1.7937 0.5750 -0.3719
C 0.8763 1.1247 0.4488
O 1.1145 1.9175 1.3344
C -0.5743 0.6945 0.1982
O -0.7010 -0.1661 -0.9183
C -1.0882 -1.4129 -0.3666
O -0.6468 -1.3712 0.9610
O -1.0974 -0.0259 1.2939
H 1.5017 -0.0223 -1.1209
H 2.7531 0.8506 -0.2752
H -1.1969 1.5819 0.0963
H -2.1720 -1.5213 -0.4162
H -0.5624 -2.2244 -0.8634

13
NC(=O)[C@H]1OCOO1 conformer 3, 0.29 kcal/mol
N 1.8737 -0.1396 0.7468
C 0.7771 -0.8469 1.0835
O 0.7635 -1.8457 1.7692
C -0.5285 -0.3082 0.5013
O -0.4061 0.9948 -0.0367
C -1.0353 0.9223 -1.3062
O -1.8048 -0.2498 -1.2693
O -0.8586 -1.1282 -0.5994
H 2.7602 -0.4212 1.1215
H 1.7726 0.7343 0.2660
H -1.3160 -0.3363 1.2543
H -0.2775 0.8694 -2.0887
H -1.7203 1.7552 -1.4423

### CO[C@H]1CCC=C[C@H]1Cl

| conformer | shape | energy above the lowest (kcal/mol) |
| --- | --- | --- |
| 1 | C1-O2-C3-C4 176° | 0.00 |
| 2 | C1-O2-C3-C4 74° | 1.27 |
| 3 | C1-O2-C3-C4 78° | 2.07 |
| 4 | C1-O2-C3-C4 -29° | 3.33 |

### CO[C@H]1CCC=C[C@@H]1Cl

| conformer | shape | energy above the lowest (kcal/mol) |
| --- | --- | --- |
| 1 | C1-O2-C3-C4 73° | 0.00 |
| 2 | C1-O2-C3-C4 87° | 0.39 |
| 3 | C1-O2-C3-C4 156° | 1.03 |
| 4 | C1-O2-C3-C4 -71° | 2.51 |
| 5 | C1-O2-C3-C4 -64° | 5.00 |

### CC(=O)C[C@H](CC=O)C[Si](C)(C)C

| conformer | shape | energy above the lowest (kcal/mol) |
| --- | --- | --- |
| 1 | C1-C2-C4-C5 172°; C2-C4-C5-C6 67°; C4-C5-C6-C7 65°; C5-C6-C7-O8 2°; C4-C5-C9-Si10 -56° | 0.00 |
| 2 | C1-C2-C4-C5 -176°; C2-C4-C5-C6 -167°; C4-C5-C6-C7 69°; C5-C6-C7-O8 2°; C4-C5-C9-Si10 -153° | 0.34 |
| 3 | C1-C2-C4-C5 -87°; C2-C4-C5-C6 -54°; C4-C5-C6-C7 88°; C5-C6-C7-O8 14°; C4-C5-C9-Si10 -154° | 0.45 |
| 4 | C1-C2-C4-C5 157°; C2-C4-C5-C6 -79°; C4-C5-C6-C7 53°; C5-C6-C7-O8 -101°; C4-C5-C9-Si10 -176° | 0.53 |
| 5 | C1-C2-C4-C5 -88°; C2-C4-C5-C6 -70°; C4-C5-C6-C7 165°; C5-C6-C7-O8 -5°; C4-C5-C9-Si10 -87° | 0.58 |

### O=C(Nc1cccnc1)Nc1cnccn1

| conformer | shape | energy above the lowest (kcal/mol) |
| --- | --- | --- |
| 1 | O1-C2-N3-C4 0°; C2-N3-C4-C5 0°; O1-C2-N10-C11 179°; C2-N10-C11-C12 -179°; hydrogen bond N3-H···N16 1.89 Å | 0.00 |
| 2 | O1-C2-N3-C4 0°; C2-N3-C4-C5 180°; O1-C2-N10-C11 -180°; C2-N10-C11-C12 179°; hydrogen bond N3-H···N16 1.89 Å | 1.36 |
| 3 | O1-C2-N3-C4 0°; C2-N3-C4-C5 1°; O1-C2-N10-C11 0°; C2-N10-C11-C12 -1° | 3.94 |
| 4 | O1-C2-N3-C4 180°; C2-N3-C4-C5 53°; O1-C2-N10-C11 1°; C2-N10-C11-C12 10° | 4.94 |
| 5 | O1-C2-N3-C4 0°; C2-N3-C4-C5 180°; O1-C2-N10-C11 0°; C2-N10-C11-C12 1° | 5.39 |

### N[C@H](/C(O)=N/c1nscc1Br)[C@H]1NCC[C@@H]1N(C/C=N/O)CCO

| conformer | shape | energy above the lowest (kcal/mol) |
| --- | --- | --- |
| 1 | H25-N1-C2-C3 55°; N1-C2-C3-O4 76°; C2-C3-O4-H28 -174°; C3-N5-C6-N7 -4°; N1-C2-C12-N13 174°; hydrogen bond O4-H···N7 1.75 Å; hydrogen bond N13-H···N5 2.29 Å; hydrogen bond O24-H···N1 2.26 Å; hydrogen bond O24-H···N17 2.15 Å | 0.00 |
| 2 | H25-N1-C2-C3 34°; N1-C2-C3-O4 160°; C2-C3-O4-H28 175°; C3-N5-C6-N7 -3°; N1-C2-C12-N13 -50°; hydrogen bond O4-H···N7 1.75 Å | 1.37 |
| 3 | H25-N1-C2-C3 -39°; N1-C2-C3-O4 171°; C2-C3-O4-H28 178°; C3-N5-C6-N7 -1°; N1-C2-C12-N13 -65°; hydrogen bond O4-H···N7 1.73 Å; hydrogen bond O24-H···N20 1.98 Å | 2.64 |
| 4 | H25-N1-C2-C3 33°; N1-C2-C3-O4 163°; C2-C3-O4-H28 174°; C3-N5-C6-N7 -6°; N1-C2-C12-N13 -56°; hydrogen bond O4-H···N7 1.73 Å; hydrogen bond O24-H···N13 2.05 Å | 3.19 |
| 5 | H25-N1-C2-C3 -47°; N1-C2-C3-O4 68°; C2-C3-O4-H28 -177°; C3-N5-C6-N7 -1°; N1-C2-C12-N13 64°; hydrogen bond O4-H···N7 1.75 Å; hydrogen bond N13-H···N5 2.17 Å | 5.58 |